# Calculated geometry of O=S(=O)(N[C@@H]1[C@H]2CCC[C@H]21)c1cc[nH]c1, C10H14N2O2S (gas phase, Å, at the energy minimum)

Rotational constants (GHz): 0.872, 0.381, 0.319

29
O=S(=O)(N[C@@H]1[C@H]2CCC[C@H]21)c1cc[nH]c1 C10H14N2O2S
N 1.876 0.024 -0.070
O 1.388 2.311 0.747
H -1.144 -2.404 3.318
C -1.216 -0.632 2.098
H 0.852 0.266 2.361
S 1.821 1.627 -0.427
C 0.641 1.504 -2.995
O 3.073 1.908 -1.049
H -0.696 -2.955 0.371
C 0.670 -0.627 0.358
C 0.565 1.810 -1.608
H 2.407 -0.471 -0.774
C -0.712 2.237 -1.330
C -1.370 -2.151 2.282
C 0.259 -0.428 1.786
H -1.513 -0.082 2.988
C -0.300 -2.780 1.374
H -0.966 1.684 -4.526
H -1.144 2.565 -0.403
C 0.826 -1.755 1.339
H 1.510 1.167 -3.531
N -1.407 2.204 -2.500
H 1.834 -2.038 1.601
C -0.598 1.763 -3.519
H -2.377 -2.508 2.066
H -0.122 -0.714 -0.382
H -1.837 -0.276 1.273
H -2.363 2.488 -2.607
H 0.046 -3.738 1.757